# Conformers of CC#CC(=O)C(=O)C1CCC1 (calculated, isolated molecules, atoms numbered as in the SMILES, hydrogens last, ±0.1 kcal/mol)

conformer	shape	energy above the lowest (kcal/mol)
1	C3-C4-C6-O7 2°; C4-C6-C8-C9 77°	0.00
2	C3-C4-C6-O7 -2°; C4-C6-C8-C9 -75°	0.01
3	C3-C4-C6-O7 1°; C4-C6-C8-C9 -180°	0.01
4	C3-C4-C6-O7 0°; C4-C6-C8-C9 -82°	0.39